Vibrations, calculated (gas phase, harmonic)

**C1CC(CNc2nnsn2)CCO1, C7H12N4OS**

Vibrational wavenumbers, cm⁻¹: 31, 45, 52, 127, 172, 234, 248, 269, 333, 356, 422, 437, 466, 477, 538, 570, 600, 620, 686, 757, 813, 829, 839, 869, 884, 927, 957, 998, 1009, 1037, 1044, 1098, 1135, 1140, 1162, 1184, 1202, 1209, 1271, 1273, 1300, 1318, 1334, 1342, 1360, 1387, 1389, 1408, 1411, 1425, 1476, 1483, 1492, 1503, 1513, 1521, 1612, 2978, 2981, 3015, 3020, 3027, 3052, 3073, 3078, 3104, 3109, 3111, 3647
Zero-point energy: 128.4 kcal/mol
Entropy at 298.15 K (vibrations below 60 cm^-1 counted as 60): 451.6 J/(mol K)
Rotational constants (GHz): 1.655, 0.322, 0.315

**C1CC(/N=N/C2CCSCC2)CCN1, C10H19N3S**

Vibrational wavenumbers, cm⁻¹: 16, 40, 66, 76, 92, 175, 211, 234, 247, 261, 342, 370, 378, 394, 446, 470, 500, 510, 565, 589, 639, 667, 704, 789, 818, 824, 837, 862, 916, 919, 943, 962, 978, 980, 996, 1026, 1032, 1050, 1068, 1098, 1115, 1126, 1132, 1159, 1186, 1190, 1201, 1228, 1255, 1256, 1288, 1302, 1304, 1320, 1331, 1334, 1361, 1365, 1368, 1377, 1389, 1389, 1394, 1405, 1477, 1480, 1487, 1492, 1495, 1497, 1501, 1502, 1503, 1607, 3019, 3026, 3029, 3030, 3031, 3039, 3040, 3050, 3050, 3064, 3078, 3082, 3090, 3092, 3094, 3096, 3113, 3119, 3508
Zero-point energy: 183.8 kcal/mol
Entropy at 298.15 K (vibrations below 60 cm^-1 counted as 60): 490.5 J/(mol K)
Rotational constants (GHz): 1.908, 0.214, 0.205

**C1CC(NC[C@@]23CCCC[C@@H]2OCS3)C1, C12H21NOS**

Vibrational wavenumbers, cm⁻¹: 33, 41, 72, 88, 112, 157, 177, 214, 221, 234, 286, 311, 339, 376, 395, 441, 466, 476, 524, 582, 610, 672, 702, 734, 763, 790, 806, 822, 844, 883, 892, 907, 927, 934, 951, 969, 978, 992, 1003, 1036, 1045, 1064, 1068, 1095, 1102, 1116, 1167, 1171, 1174, 1197, 1204, 1215, 1232, 1240, 1249, 1251, 1260, 1271, 1287, 1297, 1308, 1314, 1330, 1353, 1366, 1372, 1382, 1388, 1400, 1405, 1414, 1479, 1479, 1483, 1490, 1492, 1502, 1507, 1511, 1517, 1519, 2959, 2976, 3025, 3031, 3034, 3041, 3041, 3045, 3048, 3054, 3056, 3072, 3080, 3086, 3094, 3110, 3114, 3122, 3136, 3136, 3475
Zero-point energy: 201.9 kcal/mol
Entropy at 298.15 K (vibrations below 60 cm^-1 counted as 60): 501.9 J/(mol K)
Rotational constants (GHz): 0.951, 0.309, 0.271

**C1C[C@@H](NC[C@@H]2C[C@@H]3OCC[C@H]23)CO1, C11H19NO2**

Vibrational wavenumbers, cm⁻¹: 19, 33, 42, 86, 104, 173, 212, 240, 248, 277, 362, 408, 431, 466, 501, 588, 641, 668, 736, 745, 783, 797, 846, 873, 888, 894, 898, 924, 936, 944, 948, 975, 996, 1003, 1029, 1050, 1060, 1091, 1097, 1116, 1131, 1142, 1148, 1167, 1182, 1203, 1215, 1227, 1234, 1243, 1260, 1266, 1270, 1281, 1283, 1312, 1328, 1335, 1336, 1343, 1360, 1371, 1379, 1393, 1412, 1419, 1479, 1481, 1490, 1496, 1516, 1519, 1528, 1530, 2934, 2974, 3002, 3015, 3025, 3037, 3060, 3064, 3067, 3069, 3090, 3102, 3113, 3117, 3119, 3124, 3128, 3133, 3506
Zero-point energy: 186.0 kcal/mol
Entropy at 298.15 K (vibrations below 60 cm^-1 counted as 60): 473.5 J/(mol K)
Rotational constants (GHz): 1.637, 0.307, 0.300

**C1C[C@@H](NC[C@@H]2C[C@H]3OCC[C@@H]23)CO1, C11H19NO2**

Vibrational wavenumbers, cm⁻¹: 24, 37, 42, 57, 112, 160, 220, 234, 245, 264, 324, 400, 415, 472, 482, 617, 644, 694, 741, 772, 791, 809, 826, 868, 878, 896, 915, 920, 932, 954, 960, 982, 989, 996, 1017, 1019, 1053, 1088, 1091, 1116, 1126, 1145, 1159, 1172, 1178, 1204, 1213, 1234, 1239, 1248, 1258, 1260, 1272, 1272, 1290, 1293, 1306, 1313, 1327, 1344, 1353, 1356, 1375, 1391, 1397, 1417, 1474, 1488, 1498, 1503, 1506, 1518, 1528, 1532, 2930, 2984, 3001, 3013, 3038, 3057, 3058, 3060, 3071, 3078, 3083, 3112, 3113, 3115, 3119, 3123, 3126, 3137, 3483
Zero-point energy: 185.8 kcal/mol
Entropy at 298.15 K (vibrations below 60 cm^-1 counted as 60): 477.6 J/(mol K)
Rotational constants (GHz): 1.671, 0.304, 0.290

**C1C[C@@H](NC[C@@H]2C[C@H]3OCC[C@H]23)CO1, C11H19NO2**

Vibrational wavenumbers, cm⁻¹: 4, 31, 32, 85, 111, 130, 196, 217, 229, 287, 326, 384, 400, 463, 466, 574, 631, 702, 715, 759, 782, 801, 828, 833, 847, 895, 915, 926, 934, 937, 941, 966, 988, 998, 1025, 1038, 1080, 1090, 1103, 1120, 1132, 1153, 1172, 1176, 1195, 1200, 1212, 1224, 1228, 1238, 1249, 1256, 1267, 1276, 1285, 1291, 1317, 1325, 1342, 1353, 1363, 1376, 1397, 1413, 1435, 1438, 1492, 1494, 1504, 1508, 1515, 1523, 1527, 1538, 2966, 2990, 2993, 3033, 3038, 3042, 3054, 3062, 3072, 3076, 3084, 3097, 3103, 3105, 3115, 3124, 3139, 3142, 3489
Zero-point energy: 185.7 kcal/mol
Entropy at 298.15 K (vibrations below 60 cm^-1 counted as 60): 478.6 J/(mol K)
Rotational constants (GHz): 1.301, 0.395, 0.339